Acidities of CN(C)CC=CC(=O)C[N+](=O)[O-] (calculated, isolated molecules, 298.15 K, from a machine-learned potential, ±2 kJ/mol):

ion formed	atom	deprotonation enthalpy (kJ/mol)
CN(C)CC=CC(=O)[CH-][N+](=O)[O-]	C	1383